Computed conformers of CC[C@@H](CC(=O)OC)C(=O)O (gas phase, atoms numbered as in the SMILES, hydrogens last, from a machine-learned potential, ±0.4 kJ/mol)

conformer,shape,relative energy (kJ/mol)
1,C1-C2-C3-C4 67°; C2-C3-C4-C5 -177°; C3-C4-C5-O6 14°; C4-C5-O7-C8 -179°; C2-C3-C9-O10 -101°,0.0
2,C1-C2-C3-C4 172°; C2-C3-C4-C5 -71°; C3-C4-C5-O6 -17°; C4-C5-O7-C8 177°; C2-C3-C9-O10 -23°,2.3
3,C1-C2-C3-C4 171°; C2-C3-C4-C5 -160°; C3-C4-C5-O6 -6°; C4-C5-O7-C8 179°; C2-C3-C9-O10 -19°; hydrogen bond O11-H···O6 1.84 Å,3.9
4,C1-C2-C3-C4 55°; C2-C3-C4-C5 64°; C3-C4-C5-O6 2°; C4-C5-O7-C8 -179°; C2-C3-C9-O10 -153°,5.6
5,C1-C2-C3-C4 169°; C2-C3-C4-C5 61°; C3-C4-C5-O6 -91°; C4-C5-O7-C8 -174°; C2-C3-C9-O10 -20°,7.0